**Electron affinities of radicals (calculated, gas phase, 298.15 K, from a machine-learned potential, ±0.4 kcal/mol)**

radical,anion,electron affinity (kcal/mol)
C[N]C(=O)OCO,C[N-]C(=O)OCO,67.7
CNC(=O)OC[O],CNC(=O)OC[O-],69.7